# Bond dissociation enthalpy by substituent, calculated (isolated molecules, 298.15 K, machine-learned potential, ±0.6 kcal/mol)

substituent,molecule,product,bond dissociation enthalpy (kcal/mol)
trifluoromethoxy,COC(O)(CC(N)=O)OC(F)(F)F,C[O] + NC(=O)C[C](O)OC(F)(F)F,93.2
aminomethyl,COC(O)(CN)CC(N)=O,C[O] + NC[C](O)CC(N)=O,89.2
chloromethyl,COC(O)(CCl)CC(N)=O,C[O] + NC(=O)C[C](O)CCl,86.2
cyclopropyl,COC(O)(CC(N)=O)C1CC1,C[O] + NC(=O)C[C](O)C1CC1,88.7
H,COC(O)CC(N)=O,C[O] + NC(=O)C[CH]O,89.9